Distorted molecules: computed positions (bohr) and forces (hartree/bohr, ±0.00018); atoms in the order of the SMILES, hydrogens last

CC#CC#CCCF

Energy above the relaxed shape: 0.2682 hartree

Positions:
C1 -3.805 -6.874 1.995
C2 -2.094 -4.066 1.381
C3 -1.149 -2.164 0.945
C4 -0.295 -0.327 0.416
C5 1.581 1.275 0.294
C6 3.178 3.579 -0.037
C7 2.134 5.179 -2.325
F8 3.598 7.138 -2.731
H9 -3.547 -8.286 0.781
H10 -6.156 -6.302 0.969
H11 -4.010 -7.165 3.872
H12 3.399 5.092 1.264
H13 4.836 2.953 -0.759
H14 2.147 3.977 -4.042
H15 -0.356 5.930 -1.955

Forces:
C1 -0.0558 0.1629 -0.0699
C2 -0.1277 -0.2477 0.0555
C3 -0.1439 -0.2784 0.0766
C4 0.3048 0.4904 -0.1141
C5 -0.0694 -0.0217 0.0119
C6 -0.0739 0.0114 -0.0390
C7 -0.0938 -0.0387 0.0048
F8 0.0229 0.0361 -0.0011
H9 0.0352 -0.0578 -0.0410
H10 0.0685 -0.0090 0.0402
H11 -0.0014 -0.0104 0.0545
H12 0.0005 -0.0058 0.0337
H13 0.0608 -0.0157 -0.0120
H14 -0.0064 0.0075 0.0086
H15 0.0797 -0.0231 -0.0088

C[C@H](F)Cc1ccc(Cl)cc1

Energy above the relaxed shape: 0.2374 hartree

Positions:
C1 -4.819 1.280 1.332
C2 -2.210 1.551 2.733
F3 -3.121 4.421 4.175
C4 -0.031 3.093 1.540
C5 1.334 0.462 0.091
C6 2.951 -1.083 1.169
C7 3.915 -3.179 -0.137
C8 3.309 -3.272 -2.755
Cl9 4.308 -5.758 -4.616
C10 1.617 -1.813 -3.963
C11 0.973 0.344 -2.569
H12 -4.104 -0.490 -0.036
H13 -6.167 0.509 2.413
H14 -5.079 2.648 -0.149
H15 -1.686 0.224 4.234
H16 -0.969 3.995 -0.168
H17 1.361 3.357 2.347
H18 2.815 -1.044 3.061
H19 4.795 -4.832 0.640
H20 1.337 -1.913 -6.133
H21 -0.570 1.586 -3.721

Forces:
C1 0.1426 -0.0574 -0.0739
C2 -0.0319 0.1152 0.0197
F3 0.0059 -0.0434 0.0031
C4 -0.2615 -0.1799 -0.2126
C5 -0.0507 0.1020 -0.0793
C6 0.0170 -0.0624 -0.0139
C7 -0.0140 0.0103 -0.0392
C8 0.0217 -0.0510 0.0269
Cl9 0.0133 -0.0157 0.0021
C10 0.0023 0.0628 -0.0343
C11 -0.0749 0.0095 -0.0306
H12 -0.0247 0.0313 0.0280
H13 -0.0540 -0.0133 0.0394
H14 -0.0106 0.0145 0.0120
H15 -0.0081 0.0054 -0.0049
H16 0.0298 0.0083 0.0331
H17 0.2298 0.0844 0.1612
H18 0.0172 -0.0028 0.0723
H19 0.0090 0.0037 0.0077
H20 0.0002 -0.0022 0.0453
H21 0.0417 -0.0193 0.0381

O=N[C@H](C[SiH3])Cc1ccccc1

Energy above the relaxed shape: 0.0060 hartree

Positions:
O1 5.173 -0.549 -2.567
N2 4.666 -1.700 -0.673
C3 2.054 -2.830 -0.623
C4 0.503 -2.310 -2.969
Si5 -2.410 -4.297 -3.255
C6 0.868 -1.962 1.884
C7 0.150 0.792 1.911
C8 1.987 2.658 2.223
C9 1.334 5.203 2.186
C10 -1.172 5.920 1.846
C11 -3.018 4.076 1.552
C12 -2.358 1.531 1.584
H13 2.477 -4.848 -0.430
H14 1.660 -2.677 -4.639
H15 0.000 -0.311 -3.052
H16 -4.227 -3.789 -1.199
H17 -3.791 -3.740 -5.937
H18 -1.703 -6.997 -3.130
H19 2.221 -2.355 3.391
H20 -0.801 -3.116 2.245
H21 3.940 2.117 2.499
H22 2.782 6.623 2.429
H23 -1.680 7.896 1.820
H24 -4.974 4.614 1.301
H25 -3.806 0.104 1.360

Forces:
O1 0.0001 -0.0001 -0.0001
N2 -0.0001 0.0002 -0.0002
C3 -0.0003 -0.0004 0.0002
C4 -0.0007 0.0002 -0.0009
Si5 -0.0155 0.0066 -0.0311
C6 0.0003 0.0000 0.0007
C7 -0.0005 -0.0007 -0.0002
C8 0.0007 0.0008 0.0001
C9 0.0001 0.0001 0.0001
C10 0.0006 -0.0008 0.0001
C11 -0.0010 -0.0003 -0.0002
C12 0.0003 0.0007 0.0000
H13 0.0000 -0.0001 0.0001
H14 0.0000 0.0001 0.0001
H15 0.0000 0.0000 -0.0001
H16 -0.0003 0.0001 -0.0008
H17 0.0171 -0.0070 0.0334
H18 -0.0005 0.0003 -0.0007
H19 -0.0002 0.0001 -0.0004
H20 0.0000 0.0000 0.0000
H21 -0.0003 0.0000 0.0000
H22 -0.0002 -0.0002 0.0000
H23 -0.0002 0.0007 0.0000
H24 0.0005 -0.0001 0.0001
H25 -0.0001 -0.0002 -0.0001

C=C[C@H]([SiH3])O/C=C\SC

Energy above the relaxed shape: 0.1012 hartree

Positions:
C1 0.362 -4.067 -2.314
C2 -0.709 -4.312 -0.213
C3 -1.613 -2.741 1.622
Si4 -5.206 -2.893 1.834
O5 -0.844 -0.380 0.873
C6 1.371 0.509 1.359
C7 2.288 2.615 0.521
S8 0.949 4.763 -1.418
C9 3.106 6.983 -2.309
H10 0.748 -2.029 -2.856
H11 1.124 -5.332 -3.565
H12 -0.768 -6.531 0.364
H13 -1.140 -3.119 3.648
H14 -5.786 -5.301 2.389
H15 -5.951 -2.175 -0.854
H16 -6.245 -1.006 3.582
H17 2.458 -0.553 2.861
H18 4.226 3.120 0.849
H19 4.805 6.205 -3.101
H20 3.720 8.017 -0.358
H21 2.177 8.308 -3.255

Forces:
C1 0.0405 0.1115 -0.0707
C2 -0.0072 -0.1912 0.0550
C3 -0.0283 0.0418 0.0645
Si4 0.0128 0.0680 -0.0471
O5 -0.0653 0.0492 -0.0147
C6 0.0450 -0.0462 0.0633
C7 0.0494 0.0435 -0.0161
S8 -0.0805 -0.0200 -0.0234
C9 0.0807 -0.0105 0.1127
H10 -0.0052 -0.0244 -0.0023
H11 0.0095 -0.0389 -0.0194
H12 -0.0082 0.0470 -0.0074
H13 0.0134 -0.0043 -0.0145
H14 -0.0170 -0.0584 0.0160
H15 -0.0022 -0.0059 0.0153
H16 0.0008 -0.0013 0.0046
H17 -0.0076 0.0092 -0.0214
H18 0.0059 -0.0058 0.0145
H19 0.0046 0.0025 -0.0128
H20 -0.0061 -0.0181 -0.0460
H21 -0.0349 0.0522 -0.0501

CO/C(CCC(C)=O)=N/CC=O

Energy above the relaxed shape: 0.0390 hartree

Positions:
C1 3.358 2.956 3.474
O2 3.116 1.152 1.653
C3 1.218 1.583 -0.065
C4 1.060 -0.454 -1.905
C5 1.000 -3.183 -0.964
C6 -1.444 -3.726 0.543
C7 -1.356 -6.172 2.065
O8 -3.362 -2.446 0.066
N9 -0.418 3.378 0.436
C10 -2.622 3.501 -1.172
C11 -2.040 4.636 -3.800
O12 0.066 4.789 -4.539
H13 5.128 2.465 4.608
H14 1.823 2.919 4.648
H15 3.535 4.791 2.668
H16 -0.513 -0.180 -3.072
H17 2.796 -0.232 -3.044
H18 1.319 -4.622 -2.387
H19 2.557 -3.455 0.348
H20 -3.308 -6.469 2.575
H21 -0.582 -7.677 0.982
H22 -0.229 -5.658 3.770
H23 -3.644 1.859 -1.385
H24 -3.972 4.958 -0.206
H25 -3.690 5.352 -4.799

Forces:
C1 0.0646 0.0052 0.0236
O2 -0.0061 -0.0205 -0.0507
C3 -0.0390 0.0230 0.0604
C4 0.0346 -0.0209 -0.0255
C5 -0.0020 0.0172 0.0404
C6 -0.0156 0.0044 -0.0540
C7 -0.0154 0.0508 0.0201
O8 0.0357 -0.0284 0.0261
N9 0.0306 -0.0378 -0.0162
C10 0.0032 0.0832 0.0119
C11 -0.0200 -0.0119 0.0426
O12 0.0282 0.0053 -0.0232
H13 -0.0236 0.0074 -0.0165
H14 -0.0406 0.0028 0.0334
H15 0.0029 0.0162 -0.0046
H16 -0.0200 0.0065 -0.0197
H17 -0.0081 -0.0024 -0.0023
H18 -0.0076 0.0017 -0.0083
H19 0.0044 -0.0006 0.0031
H20 -0.0026 -0.0108 0.0066
H21 0.0093 -0.0105 -0.0055
H22 -0.0055 -0.0141 -0.0106
H23 -0.0215 -0.0432 -0.0028
H24 0.0197 -0.0250 -0.0185
H25 -0.0055 0.0024 -0.0097

NC(=O)C1CCN([N+](=O)[O-])CC1

Energy above the relaxed shape: 0.2920 hartree

Positions:
N1 5.760 -2.086 -0.737
C2 3.198 -1.707 -1.239
O3 1.937 -2.455 -3.099
C4 1.825 -0.322 1.115
C5 0.851 2.461 -0.626
C6 -1.641 1.916 -1.899
N7 -3.463 0.599 -0.701
N8 -4.452 2.128 1.554
O9 -5.377 1.079 3.080
O10 -4.783 4.434 0.829
C11 -2.481 -1.567 0.414
C12 -0.310 -1.420 1.858
H13 6.559 -1.475 0.352
H14 6.610 -3.223 -2.283
H15 3.331 0.214 1.987
H16 0.625 3.850 0.984
H17 2.176 3.302 -1.660
H18 -1.077 0.890 -3.493
H19 -2.239 3.889 -2.713
H20 -2.461 -2.705 -1.052
H21 -4.376 -2.837 1.330
H22 -0.842 -0.474 3.710
H23 0.191 -3.339 2.729

Forces:
N1 -0.2364 -0.2199 -0.3968
C2 -0.0358 -0.0062 0.0198
O3 0.0487 0.0109 0.0371
C4 0.0486 0.0737 -0.2314
C5 -0.0443 -0.0442 0.1293
C6 0.0582 0.1028 -0.0644
N7 -0.0461 0.0145 0.0711
N8 0.0377 0.1482 -0.2175
O9 -0.0785 -0.0901 0.1659
O10 0.0131 -0.0365 0.0393
C11 -0.1309 -0.0584 0.0133
C12 -0.0346 -0.0766 0.1801
H13 0.2229 0.1731 0.3096
H14 -0.0170 0.0402 0.0536
H15 0.0742 0.0325 0.0863
H16 -0.0057 -0.0132 -0.0128
H17 0.0566 0.0198 -0.0542
H18 -0.0006 -0.0219 -0.0293
H19 -0.0018 -0.0412 0.0170
H20 0.0248 -0.0627 -0.0771
H21 0.0582 0.0443 -0.0088
H22 0.0002 -0.0032 -0.0140
H23 -0.0116 0.0139 -0.0160